Calculated bond dissociation enthalpies of C=CC(NC(C)=O)OC=CC(F)(F)F (isolated molecules, 298.15 K, machine-learned potential, ±2 kJ/mol)

bond	radicals formed	bond dissociation enthalpy (kJ/mol)
C-F	C=CC(NC(C)=O)OC=C[C](F)F + [F] (fluorine atom)	493.2
C-H	C=CC(NC(C)=O)OC=[C]C(F)(F)F + [H] (hydrogen atom)	487.9
C-C	[CH]=COC(C=C)NC(C)=O + F[C](F)F	472.1
C-H	[CH]=CC(NC(C)=O)OC=CC(F)(F)F + [H] (hydrogen atom)	469.4
C-H	C=[C]C(NC(C)=O)OC=CC(F)(F)F + [H] (hydrogen atom)	464.0
C-H	C=CC(NC(C)=O)O[C]=CC(F)(F)F + [H] (hydrogen atom)	462.9
N-H	C=CC([N]C(C)=O)OC=CC(F)(F)F + [H] (hydrogen atom)	457.2
C-O	C=CC([O])NC(C)=O + [CH]=CC(F)(F)F	435.3
C-H	[CH2]C(=O)NC(C=C)OC=CC(F)(F)F + [H] (hydrogen atom)	412.3
C-C	[CH]=C (vinyl radical) + CC(=O)N[CH]OC=CC(F)(F)F	409.5
C-N	C=CC([NH])OC=CC(F)(F)F + C[C]=O (acetyl radical)	409.3
C-C	C=CC(N[C]=O)OC=CC(F)(F)F + [CH3] (methyl radical)	375.7
C-H	C=C[C](NC(C)=O)OC=CC(F)(F)F + [H] (hydrogen atom)	357.4
C-N	C=C[CH]OC=CC(F)(F)F + CC([NH])=O	347.6
C-O	C=C[CH]NC(C)=O + [O]C=CC(F)(F)F	223.7